## Calculated bond lengths and angles (isolated molecules, atoms numbered as in the SMILES, hydrogens last)

### C#CC/C(Cc1ccc(Cl)cc1)=N/C

bond: length (Å)
C1#C2: 1.206
C2-C3: 1.462
C3-C4: 1.518
C4-C5: 1.515
C5-C6: 1.509
C6:C7: 1.392
C7:C8: 1.391
C8:C9: 1.387
C9-Cl10: 1.732
C9:C11: 1.389
C11:C12: 1.389
C4=N13: 1.271
N13-C14: 1.449
C12:C6: 1.396

angle: value (degrees)
C1-C2-C3: 178.9
C2-C3-C4: 113.2
C3-C4-C5: 115.2
C3-C4-N13: 116.4
C5-C4-N13: 128.4
C4-C5-C6: 111.3
C5-C6-C7: 121.2
C5-C6-C12: 120.2
C7-C6-C12: 118.7
C6-C7-C8: 121.0
C7-C8-C9: 119.1
C8-C9-Cl10: 119.5
C8-C9-C11: 121.0
Cl10-C9-C11: 119.4

### C1=C(Cc2ccccc2)[C@@H](C2CC2)CC1

bond: length (Å)
C1=C2: 1.336
C2-C3: 1.496
C3-C4: 1.514
C4:C5: 1.395
C5:C6: 1.390
C6:C7: 1.391
C7:C8: 1.390
C8:C9: 1.391
C2-C10: 1.516
C10-C11: 1.505
C11-C12: 1.503
C12-C13: 1.505
C10-C14: 1.541
C14-C15: 1.537
C15-C1: 1.504
C9:C4: 1.394
C13-C11: 1.502

angle: value (degrees)
C2-C1-C15: 112.3
C1-C2-C3: 126.5
C1-C2-C10: 111.2
C3-C2-C10: 122.2
C2-C3-C4: 113.0
C3-C4-C5: 120.7
C3-C4-C9: 120.7
C5-C4-C9: 118.6
C4-C5-C6: 120.8
C5-C6-C7: 120.2
C6-C7-C8: 119.5
C7-C8-C9: 120.1
C8-C9-C4: 120.9
C2-C10-C11: 114.4

### CC(=O)O[C@@](O)(C#N)CC=O

bond: length (Å)
C1-C2: 1.492
C2=O3: 1.205
C2-O4: 1.358
O4-C5: 1.438
C5-O6: 1.379
C5-C7: 1.487
C7#N8: 1.156
C5-C9: 1.517
C9-C10: 1.512
C10=O11: 1.205

angle: value (degrees)
C1-C2-O3: 126.3
C1-C2-O4: 111.2
O3-C2-O4: 122.5
C2-O4-C5: 116.1
O4-C5-O6: 112.5
O4-C5-C7: 108.1
O4-C5-C9: 105.5
O6-C5-C7: 111.9
O6-C5-C9: 108.6
C7-C5-C9: 110.1
C5-C7-N8: 176.6
C5-C9-C10: 111.4
C9-C10-O11: 122.4

### CC(C)[C@@]1(C(F)F)C[C@H]1C(=O)O

bond: length (Å)
C1-C2: 1.526
C2-C3: 1.527
C2-C4: 1.522
C4-C5: 1.503
C5-F6: 1.362
C5-F7: 1.361
C4-C8: 1.494
C8-C9: 1.506
C9-C10: 1.479
C10=O11: 1.206
C10-O12: 1.348
C9-C4: 1.521

angle: value (degrees)
C1-C2-C3: 111.1
C1-C2-C4: 113.2
C3-C2-C4: 111.2
C2-C4-C5: 116.2
C2-C4-C8: 118.3
C2-C4-C9: 120.7
C5-C4-C8: 116.5
C5-C4-C9: 113.5
C8-C4-C9: 59.9
C4-C5-F6: 111.3
C4-C5-F7: 110.8
F6-C5-F7: 106.2
C4-C8-C9: 60.9
C8-C9-C10: 118.6

### N[C@@H]1N[C@@H](CO[C@@H]2C[C@H]3C[C@H]4C[C@@H]4OC[C@H]3O2)CC[C@@H]1CCO

bond: length (Å)
N1-C2: 1.456
C2-N3: 1.466
N3-C4: 1.463
C4-C5: 1.513
C5-O6: 1.419
O6-C7: 1.400
C7-C8: 1.534
C8-C9: 1.532
C9-C10: 1.544
C10-C11: 1.496
C11-C12: 1.517
C12-C13: 1.495
C13-O14: 1.389
O14-C15: 1.427
C15-C16: 1.534
C16-O17: 1.427
C4-C18: 1.524
C18-C19: 1.523
C19-C20: 1.528
C20-C21: 1.530
C21-C22: 1.524
C22-O23: 1.414
C20-C2: 1.537
O17-C7: 1.415
C16-C9: 1.550
C13-C11: 1.481

angle: value (degrees)
N1-C2-N3: 111.9
N1-C2-C20: 110.7
N3-C2-C20: 113.2
C2-N3-C4: 114.0
N3-C4-C5: 107.6
N3-C4-C18: 112.9
C5-C4-C18: 112.5
C4-C5-O6: 108.4
C5-O6-C7: 112.5
O6-C7-C8: 107.9
O6-C7-O17: 111.6
C8-C7-O17: 107.0
C7-C8-C9: 104.3
C8-C9-C10: 111.9